Conformers (computed, isolated molecules, atoms numbered as in the SMILES, hydrogens last, ±0.004 eV):

CC(C)(C)CC(=O)[C@H](O)B(O)O

conformer: shape | relative energy (eV)
- 1: C1-C2-C5-C6 -55°; C2-C5-C6-O7 -72°; C5-C6-C8-O9 -171°; C6-C8-O9-H25 -1°; C6-C8-B10-O11 118°; hydrogen bond O9-H···O7 1.95 Å; hydrogen bond O11-H···O9 2.09 Å | 0.000
- 2: C1-C2-C5-C6 67°; C2-C5-C6-O7 -80°; C5-C6-C8-O9 1°; C6-C8-O9-H25 -136°; C6-C8-B10-O11 142°; hydrogen bond O9-H···O11 2.17 Å; hydrogen bond O12-H···O7 1.97 Å | 0.092
- 3: C1-C2-C5-C6 179°; C2-C5-C6-O7 -83°; C5-C6-C8-O9 3°; C6-C8-O9-H25 -67°; C6-C8-B10-O11 148°; hydrogen bond O12-H···O7 1.97 Å | 0.237
- 4: C1-C2-C5-C6 67°; C2-C5-C6-O7 -73°; C5-C6-C8-O9 -169°; C6-C8-O9-H25 -9°; C6-C8-B10-O11 -87°; hydrogen bond O9-H···O7 1.98 Å | 0.375
- 5: C1-C2-C5-C6 -65°; C2-C5-C6-O7 85°; C5-C6-C8-O9 -92°; C6-C8-O9-H25 68°; C6-C8-B10-O11 -69°; hydrogen bond O12-H···O9 2.18 Å | 0.412

C=Cc1cc(N)n[nH]1

- 1: C1-C2-C3-C4 -176°; C4-C5-N6-H13 43° | 0.000
- 2: C1-C2-C3-C4 -1°; C4-C5-N6-H13 166° | 0.001